Electron affinities of radicals, calculated (isolated molecules, 298.15 K, ±2 kJ/mol)

radical	anion	electron affinity (kJ/mol)
CSCCCC[NH]	CSCCCC[NH-]	86
CSC([O])CC(F)(F)F	CSC([O-])CC(F)(F)F	288
C=CC[N]C(=O)NCC1CC1	C=CC[N-]C(=O)NCC1CC1	240
C=CCNC(=O)[N]CC1CC1	C=CCNC(=O)[N-]CC1CC1	246
[CH2]C(=O)CC=NCC1CC1	[CH2-]C(=O)CC=NCC1CC1	202
CC(=O)[CH]C=NCC1CC1	CC(=O)[CH-]C=NCC1CC1	223
[NH]C(=O)N1CCOC(c2ccccc2)C1	[NH-]C(=O)N1CCOC(c2ccccc2)C1	280